# Calculated tautomeric equilibria (isolated molecules, 298.15 K, machine-learned potential, ±0.02 eV)

| tautomer A | tautomer B | ΔH (A to B) (eV) | ΔG (A to B) (eV) | B at equilibrium (%) |
| --- | --- | --- | --- | --- |
| [O-][N+](O)=C1CCCC(O)C1 | O=[N+]([O-])C1CCCC(O)C1 | -0.514 | -0.508 | >99 |